Conformers of Cc1nc(C(N)=O)nc(Cl)c1CCl, computed (gas phase, atoms numbered as in the SMILES, hydrogens last, from a machine-learned potential, ±0.004 eV)

conformer,shape,relative energy (eV)
1,N3-C4-C5-N6 -179°; C4-C5-N6-H17 180°; C9-C11-C12-Cl13 -91°,0.000
2,N3-C4-C5-N6 0°; C4-C5-N6-H17 180°; C9-C11-C12-Cl13 -94°,0.015